# Calculated electron affinities of radicals (gas phase, 298.15 K, ±0.4 kcal/mol)

| radical | anion | electron affinity (kcal/mol) |
| --- | --- | --- |
| [O]c1cnc[nH]1 | [O-]c1cnc[nH]1 | 40.7 |
| C#Cc1ccc([O])[nH]1 | C#Cc1ccc([O-])[nH]1 | 42.0 |
| C#CC1=CC=C(O)[N]1 | C#Cc1ccc(O)[n-]1 | 49.3 |
| [S]c1cnc[nH]1 | [S-]c1cnc[nH]1 | 51.5 |
| OC1=CN=C[N]1 | Oc1cnc[n-]1 | 51.9 |
| [C]#Cc1ccc(O)[nH]1 | [C-]#Cc1ccc(O)[nH]1 | 58.8 |
| SC1=CN=C[N]1 | Sc1cnc[n-]1 | 60.6 |
| C1=NC=C(C2CO2)[N]1 | c1ncc(C2CO2)[n-]1 | 64.0 |